Electron affinities of radicals (computed, isolated molecules, 298.15 K, machine-learned potential, ±0.5 kcal/mol)

{"radical": "CC(=O)O[CH]C(=O)COC(C)=O", "anion": "CC(=O)O[CH-]C(=O)COC(C)=O", "electron_affinity_kcal_per_mol": 52.3}
{"radical": "[CH2]C(=O)OCC(=O)COC(C)=O", "anion": "[CH2-]C(=O)OCC(=O)COC(C)=O", "electron_affinity_kcal_per_mol": 53.6}
{"radical": "[C]#CC[SiH3]", "anion": "[C-]#CC[SiH3]", "electron_affinity_kcal_per_mol": 67.9}
{"radical": "O=C([CH]CF)C(=O)CB(O)O", "anion": "O=C([CH-]CF)C(=O)CB(O)O", "electron_affinity_kcal_per_mol": 72.4}
{"radical": "O=C([CH]B(O)O)C(=O)CCF", "anion": "O=C([CH-]B(O)O)C(=O)CCF", "electron_affinity_kcal_per_mol": 73.0}
{"radical": "[O]B(O)CC(=O)C(=O)CCF", "anion": "O=C(CCF)C(=O)CB([O-])O", "electron_affinity_kcal_per_mol": 91.4}